Calculated proton affinities (isolated molecules, 298.15 K, from a machine-learned potential, ±0.5 kcal/mol):

C1CNC2NCSC2C1

ion formed,atom,proton affinity (kcal/mol)
C1C[NH2+]C2NCSC2C1,N,230.8
C1CNC2[NH2+]CSC2C1,N,221.9
C1CNC2NC[SH+]C2C1,S,206.0

C1CNC2OCC2C1

ion formed,atom,proton affinity (kcal/mol)
C1C[NH2+]C2OCC2C1,N,223.7

C1CNC2OCCC2C1

ion formed,atom,proton affinity (kcal/mol)
C1C[NH2+]C2OCCC2C1,N,227.2

C1CNC2OCSC2C1

ion formed,atom,proton affinity (kcal/mol)
C1C[NH2+]C2OCSC2C1,N,225.1
C1CNC2OC[SH+]C2C1,S,204.1

C1CNC2SCSC2C1

ion formed,atom,proton affinity (kcal/mol)
C1C[NH2+]C2SCSC2C1,N,228.3
C1CNC2SC[SH+]C2C1,S,205.6

C1CNCCCOC1

ion formed,atom,proton affinity (kcal/mol)
C1C[NH2+]CCCOC1,N,233.9
C1CNCCC[OH+]C1,O,202.8